Calculated bond strengths (isolated molecules, 298.15 K, ±1.9 kJ/mol)

Cc1nc(Br)co1:

bond  radicals formed         bond dissociation enthalpy (kJ/mol)
C-H   Cc1nc(Br)[c]o1 + [H]    514.1
C-C   [CH3] + Brc1co[c]n1     479.8
C-H   [CH2]c1nc(Br)co1 + [H]  377.8
C-Br  Cc1n[c]co1 + [Br]       357.2

Cc1nc(C#N)co1:

bond  radicals formed          bond dissociation enthalpy (kJ/mol)
C-C   Cc1n[c]co1 + [C]#N       576.3
C-H   Cc1nc(C#N)[c]o1 + [H]    512.3
C-C   [CH3] + N#Cc1co[c]n1     484.6
C-H   [CH2]c1nc(C#N)co1 + [H]  383.9